Electron affinities of radicals, calculated (isolated molecules, 298.15 K, from a machine-learned potential, ±0.02 eV):

radical                anion                   electron affinity (eV)
C#Cc1ccccc1C([CH2])=O  C#Cc1ccccc1C([CH2-])=O  2.036
C#Cc1ccccc1C([NH])=O   C#Cc1ccccc1C([NH-])=O   2.996
[C]#Cc1ccccc1C(F)(F)F  [C-]#Cc1ccccc1C(F)(F)F  3.494
[C]#Cc1ccccc1C(C)=O    [C-]#Cc1ccccc1C(C)=O    3.594
[C]#Cc1ccccc1C(N)=O    [C-]#Cc1ccccc1C(N)=O    3.817